Tautomers, computed (gas phase, 298.15 K, ±2 kJ/mol)

tautomer A: tautomer B, ΔH (A to B) (kJ/mol), ΔG (A to B) (kJ/mol)
- CC(C)c1ccc(=S)[nH]n1: CC(C)c1ccc(S)nn1, 21, 20
- CC(C)c1ccc2c(c1)=NCC=2O: CC(C)c1ccc2c(O)c[nH]c2c1, -84, -88
- CC(C)=c1ccc2c(c1)NCC=2O: CC(C)c1ccc2c(O)c[nH]c2c1, -111, -110
- CC(C)c1ccc2c(c1)NCC2=O: CC(C)c1ccc2c(O)c[nH]c2c1, 17, 12
- C=C(O)OCC(N)(O)[SiH3]: CC(=O)OCC(N)(O)[SiH3], -109, -109